Heart cut from lithium fluoride, Li16F16, heated, 1.5 ps at each temperature, computed

temperature (K)  bonds left from before heating  pieces  outcome
300              86%                             1       bends but holds
700              80%                             1       rearranges
1100             73%                             1       rearranges
1600             51%                             1       loses its order
2200             22%                             3       loses its order and sheds a piece

Pieces at the end of 2200 K: Li13F14, Li2F and LiF

Relaxed (Å):
Li (-3.65, -1.99, 2.34); F (-3.51, -2.34, 4.08); Li (-3.40, -1.98, 5.87); F (-4.04, -0.27, 2.39); Li (-3.71, -0.21, 4.13); F (-3.58, -0.21, 5.92); Li (-2.09, -1.27, -0.14); F (-2.02, -2.10, 1.50); Li (-1.67, -2.01, 4.07); F (-1.62, -2.05, 5.94); F (-2.34, 0.45, 0.14); Li (-2.29, 0.22, 1.98); F (-1.83, -0.10, 3.89); Li (-1.72, -0.06, 5.77); Li (0.93, -2.06, -0.57); F (-0.44, -1.12, -0.92); Li (-0.18, -1.76, 1.94); F (0.19, -2.09, 3.76); Li (0.11, -1.79, 5.74); Li (-0.58, 0.47, 0.07); F (-0.32, 0.08, 1.79); Li (0.23, 0.19, 3.68); F (0.14, 0.06, 5.71); F (1.41, -2.11, 1.05); Li (2.09, -2.51, 4.43); F (1.78, -2.08, 6.10); Li (2.39, -1.13, 2.21); F (1.98, 0.30, 3.18); Li (1.91, -0.24, 6.35); F (3.39, -1.85, 3.47); Li (3.42, -0.11, 4.22); F (3.38, 0.44, 5.83)

---

Ladder cut from silver chloride, Ag14Cl14

Root-mean-square spreads of the atoms along three axes (Å): as cut 4.9 × 3.4 × 0.9, relaxed 2.9 × 2.2 × 1.7

Energy released: 14.4 eV, ±2%

---

Ring cut from lithium fluoride, Li31F31, heated, 1.5 ps at each temperature

temperature (K)	bonds left from before heating	pieces	outcome
300	92%	1	bends but holds
700	86%	1	bends but holds
1100	68%	1	loses its order
1600	36%	1	loses its order
2200	26%	1	loses its order

---

Table cut from copper, Cu38

Root-mean-square spreads of the atoms along three axes (Å): as cut 3.0 × 2.8 × 2.6, relaxed 2.2 × 2.2 × 1.7

Energy released: 25.9 eV, error not measured